# Torsional profiles, calculated (isolated molecules, the rest relaxed at each angle, atoms numbered as in the SMILES, hydrogens last, ±0.1 kcal/mol)

## O=C1OC[C@@H]1C(F)(F)F

C4-C5-C6-F7 angle (degrees): torsional energy (kcal/mol)
- 0: 3.5
- 15: 3.7
- 30: 2.8
- 45: 1.3
- 60: 0.2
- 75: 0.0
- 90: 0.8
- 105: 2.3
- 120: 3.5
- 135: 3.7
- 150: 2.7
- 165: 1.3
- 180: 0.2
- 195: 0.0
- 210: 0.8
- 225: 2.3
- 240: 3.5
- 255: 3.7
- 270: 2.8
- 285: 1.4
- 300: 0.2
- 315: 0.0
- 330: 0.8
- 345: 2.2

## O=[N+]([O-])c1ccc(/C=C/[SiH3])cc1

C6-C7-C8-C9 angle (degrees): torsional energy (kcal/mol)
- 0: 0.0
- 15: 0.0
- 30: 0.3
- 45: 1.1
- 60: 2.2
- 75: 3.4
- 90: 3.9
- 105: 3.4
- 120: 2.2
- 135: 1.1
- 150: 0.3
- 165: 0.0
- 180: 0.0
- 195: 0.0
- 210: 0.3
- 225: 1.1
- 240: 2.2
- 255: 3.4
- 270: 3.9
- 285: 3.4
- 300: 2.2
- 315: 1.1
- 330: 0.3
- 345: 0.0